Conformers of CO[C@@H](O)/C=C\C(=O)c1ccncc1 (computed, isolated molecules, atoms numbered as in the SMILES, hydrogens last, from a machine-learned potential, ±0.1 kcal/mol)

conformer  shape                                                                                                                     relative energy (kcal/mol)
1          C1-O2-C3-O4 66°; O2-C3-O4-H19 -169°; O2-C3-C5-C6 164°; C5-C6-C7-O8 22°; C6-C7-C9-C10 18°; hydrogen bond O4-H···O8 2.04 Å  0.00
2          C1-O2-C3-O4 62°; O2-C3-O4-H19 66°; O2-C3-C5-C6 -56°; C5-C6-C7-O8 -40°; C6-C7-C9-C10 164°; hydrogen bond O4-H···O8 1.87 Å  0.18
3          C1-O2-C3-O4 73°; O2-C3-O4-H19 57°; O2-C3-C5-C6 116°; C5-C6-C7-O8 -27°; C6-C7-C9-C10 162°                                  2.30